Conformers, calculated (isolated molecules, atoms numbered as in the SMILES, hydrogens last, ±0.4 kJ/mol)

NC[C@H](Cc1ccncc1)C(N)=O:

conformer	shape	relative energy (kJ/mol)
1	H14-N1-C2-C3 -177°; N1-C2-C3-C4 -165°; C2-C3-C4-C5 -52°; C3-C4-C5-C6 -76°; C2-C3-C11-N12 -29°; hydrogen bond N12-H···N1 2.01 Å	0.00
2	H14-N1-C2-C3 -173°; N1-C2-C3-C4 -163°; C2-C3-C4-C5 68°; C3-C4-C5-C6 -112°; C2-C3-C11-N12 -47°; hydrogen bond N12-H···N1 2.04 Å	1.59
3	H14-N1-C2-C3 -74°; N1-C2-C3-C4 56°; C2-C3-C4-C5 56°; C3-C4-C5-C6 64°; C2-C3-C11-N12 33°; hydrogen bond N12-H···N1 2.05 Å	2.64
4	H14-N1-C2-C3 -76°; N1-C2-C3-C4 179°; C2-C3-C4-C5 177°; C3-C4-C5-C6 91°; C2-C3-C11-N12 -126°	4.76
5	H14-N1-C2-C3 55°; N1-C2-C3-C4 178°; C2-C3-C4-C5 178°; C3-C4-C5-C6 95°; C2-C3-C11-N12 -129°	6.20

COOC(=O)Cc1ccc(C#N)cc1:

conformer	shape	relative energy (kJ/mol)
1	C1-O2-O3-C4 -90°; O2-O3-C4-O5 3°; O3-C4-C6-C7 -99°; C4-C6-C7-C8 116°	0.00
2	C1-O2-O3-C4 -88°; O2-O3-C4-O5 2°; O3-C4-C6-C7 -94°; C4-C6-C7-C8 -70°	0.00
3	C1-O2-O3-C4 91°; O2-O3-C4-O5 -7°; O3-C4-C6-C7 -102°; C4-C6-C7-C8 -71°	1.17
4	C1-O2-O3-C4 -91°; O2-O3-C4-O5 6°; O3-C4-C6-C7 107°; C4-C6-C7-C8 -111°	1.18
5	C1-O2-O3-C4 -91°; O2-O3-C4-O5 5°; O3-C4-C6-C7 174°; C4-C6-C7-C8 -86°	3.94

O=S(=O)(OCCO)c1ccccc1:

conformer	shape	relative energy (kJ/mol)
1	O1-S2-O4-C5 -179°; S2-O4-C5-C6 -87°; O4-C5-C6-O7 87°; C5-C6-O7-H18 -59°; O1-S2-C8-C9 -146°; hydrogen bond O7-H···O3 1.91 Å	0.00
2	O1-S2-O4-C5 172°; S2-O4-C5-C6 176°; O4-C5-C6-O7 -63°; C5-C6-O7-H18 60°; O1-S2-C8-C9 -147°	0.80
3	O1-S2-O4-C5 -172°; S2-O4-C5-C6 175°; O4-C5-C6-O7 -65°; C5-C6-O7-H18 58°; O1-S2-C8-C9 148°	1.59
4	O1-S2-O4-C5 -46°; S2-O4-C5-C6 -55°; O4-C5-C6-O7 -54°; C5-C6-O7-H18 78°; O1-S2-C8-C9 -24°; hydrogen bond O7-H···O3 2.17 Å	1.69
5	O1-S2-O4-C5 -67°; S2-O4-C5-C6 178°; O4-C5-C6-O7 63°; C5-C6-O7-H18 -57°; O1-S2-C8-C9 -24°	6.25

CC(=O)OCC1CC1:

conformer	shape	relative energy (kJ/mol)
1	C1-C2-O4-C5 177°; C2-O4-C5-C6 -94°; O4-C5-C6-C7 85°	0.00
2	C1-C2-O4-C5 179°; C2-O4-C5-C6 -78°; O4-C5-C6-C7 -77°	0.24
3	C1-C2-O4-C5 179°; C2-O4-C5-C6 -179°; O4-C5-C6-C7 -153°	1.08
4	C1-C2-O4-C5 180°; C2-O4-C5-C6 180°; O4-C5-C6-C7 -36°	4.62
5	C1-C2-O4-C5 -178°; C2-O4-C5-C6 -178°; O4-C5-C6-C7 -35°	4.78

CC(=O)Nc1c(C(F)F)ccc2c(C)nncc12:

conformer	shape	relative energy (kJ/mol)
1	C1-C2-N4-C5 -177°; C2-N4-C5-C6 51°; C5-C6-C7-F8 163°	0.00
2	C1-C2-N4-C5 172°; C2-N4-C5-C6 -117°; C5-C6-C7-F8 178°	1.57
3	C1-C2-N4-C5 -167°; C2-N4-C5-C6 -64°; C5-C6-C7-F8 -108°	5.09
4	C1-C2-N4-C5 -3°; C2-N4-C5-C6 -113°; C5-C6-C7-F8 172°	7.76
5	C1-C2-N4-C5 -13°; C2-N4-C5-C6 92°; C5-C6-C7-F8 138°	9.02

CN(/C=C/CF)Cc1ccc(C#N)cc1:

conformer	shape	relative energy (kJ/mol)
1	C1-N2-C3-C4 -6°; C3-C4-C5-F6 -110°; C1-N2-C7-C8 -62°; N2-C7-C8-C9 -37°	0.00
2	C1-N2-C3-C4 6°; C3-C4-C5-F6 108°; C1-N2-C7-C8 59°; N2-C7-C8-C9 58°	0.50
3	C1-N2-C3-C4 5°; C3-C4-C5-F6 -106°; C1-N2-C7-C8 64°; N2-C7-C8-C9 75°	1.80
4	C1-N2-C3-C4 -151°; C3-C4-C5-F6 -111°; C1-N2-C7-C8 -146°; N2-C7-C8-C9 -152°	3.59
5	C1-N2-C3-C4 161°; C3-C4-C5-F6 108°; C1-N2-C7-C8 -70°; N2-C7-C8-C9 151°	4.05